# Reaction energies, calculated (isolated molecules, 298.15 K, ±0.7 kcal/mol)

reaction	heat of reaction (kcal/mol)
FC(F)(F)c1cncc(Cl)c1 + nitric acid (O[N+](=O)[O-]) -> O=[N+]([O-])c1ncc(C(F)(F)F)cc1Cl + water (O)	-21.7
FC(F)(F)c1cncc(Cl)c1 + chlorine (ClCl) -> FC(F)(F)c1cc(Cl)cnc1Cl + hydrogen chloride (Cl)	-27.2
FC(F)(F)c1cncc(Cl)c1 + methane (C) -> Cc1cncc(Cl)c1 + fluoroform (FC(F)F)	2.6
FC(F)(F)c1cncc(Cl)c1 + nitric acid (O[N+](=O)[O-]) -> O=[N+]([O-])c1ncc(Cl)cc1C(F)(F)F + water (O)	-20.9
FC(F)(F)c1cncc(Cl)c1 + chlorine (ClCl) -> FC(F)(F)c1cncc(Cl)c1Cl + hydrogen chloride (Cl)	-24.6
Fc1cncc(Br)c1 + nitric acid (O[N+](=O)[O-]) -> O=[N+]([O-])c1c(F)cncc1Br + water (O)	-17.6
Fc1cncc(Br)c1 + chlorine (ClCl) -> Fc1cc(Br)cnc1Cl + hydrogen chloride (Cl)	-28.0
Fc1cncc(Br)c1 + nitric acid (O[N+](=O)[O-]) -> O=[N+]([O-])c1ncc(Br)cc1F + water (O)	-21.7
Fc1cncc(Br)c1 + hydrogen chloride (Cl) -> Fc1cncc(Cl)c1 + hydrogen bromide (Br)	1.1
Fc1cncc(Br)c1 + chlorine (ClCl) -> Fc1cnc(Cl)c(Br)c1 + hydrogen chloride (Cl)	-27.8
Fc1cncc(C2CC2)c1 + chlorine (ClCl) -> Fc1cnc(Cl)c(C2CC2)c1 + hydrogen chloride (Cl)	-29.5
Fc1cncc(C2CC2)c1 + hydrogen ([H][H]) -> CC(C)c1cncc(F)c1	-36.7
Fc1cncc(C2CC2)c1 + hydrogen ([H][H]) -> CCCc1cncc(F)c1	-35.6
Fc1cncc(C2CC2)c1 + chlorine (ClCl) -> Fc1cncc(C2(Cl)CC2)c1 + hydrogen chloride (Cl)	-27.2
Fc1cncc(C2CC2)c1 + chlorine (ClCl) -> Fc1cncc(C2CC2Cl)c1 + hydrogen chloride (Cl)	-26.5
Fc1cncc(C2CC2)c1 + nitric acid (O[N+](=O)[O-]) -> O=[N+]([O-])c1ncc(F)cc1C1CC1 + water (O)	-26.1
Fc1cncc(C2CC2)c1 + chlorine (ClCl) -> Fc1cncc(C2CC2)c1Cl + hydrogen chloride (Cl)	-26.2
Fc1cncc(C2CC2)c1 + nitric acid (O[N+](=O)[O-]) -> O=[N+]([O-])c1ncc(C2CC2)cc1F + water (O)	-23.4
Fc1cncc(Cc2ccccc2)c1 + nitric acid (O[N+](=O)[O-]) -> O=[N+]([O-])c1ncc(Cc2ccccc2)cc1F + water (O)	-23.3
Fc1cncc(Cc2ccccc2)c1 + chlorine (ClCl) -> Fc1cc(Cc2ccccc2)cnc1Cl + hydrogen chloride (Cl)	-28.8
Fc1cncc(Cc2ccccc2)c1 + chlorine (ClCl) -> Fc1cnc(Cl)c(Cc2ccccc2)c1 + hydrogen chloride (Cl)	-30.9
Fc1cncc(Cc2ccccc2)c1 + chlorine (ClCl) -> Fc1cncc(C(Cl)c2ccccc2)c1 + hydrogen chloride (Cl)	-27.0
Fc1cncc(Cc2ccccc2)c1 + methane (C) -> toluene (Cc1ccccc1) + Cc1cncc(F)c1	2.6
Fc1cncc(Cc2ccccc2)c1 + nitric acid (O[N+](=O)[O-]) -> O=[N+]([O-])c1ccccc1Cc1cncc(F)c1 + water (O)	-27.9
Fc1cncc(Cl)c1 + nitric acid (O[N+](=O)[O-]) -> O=[N+]([O-])c1ncc(F)cc1Cl + water (O)	-22.1
Fc1cncc(Cl)c1 + chlorine (ClCl) -> Fc1cc(Cl)cnc1Cl + hydrogen chloride (Cl)	-28.0
Fc1cncc(Cl)c1 + nitric acid (O[N+](=O)[O-]) -> O=[N+]([O-])c1c(F)cncc1Cl + water (O)	-17.3
Fc1cncc(Cl)c1 + chlorine (ClCl) -> Fc1cnc(Cl)c(Cl)c1 + hydrogen chloride (Cl)	-27.8
N#Cc1cncc(Br)c1 + nitric acid (O[N+](=O)[O-]) -> N#Cc1cnc([N+](=O)[O-])c(Br)c1 + water (O)	-21.4
N#Cc1cncc(Br)c1 + chlorine (ClCl) -> N#Cc1cncc(Br)c1Cl + hydrogen chloride (Cl)	-25.9
N#Cc1cncc(Br)c1 + nitric acid (O[N+](=O)[O-]) -> N#Cc1cc(Br)cnc1[N+](=O)[O-] + water (O)	-21.3
N#Cc1cncc(Br)c1 + chlorine (ClCl) -> N#Cc1cc(Br)cnc1Cl + hydrogen chloride (Cl)	-28.1
N#Cc1cncc(Br)c1 + water (O) -> NC(=O)c1cncc(Br)c1	-19.3
N#Cc1cncc(Br)c1 + hydrogen chloride (Cl) -> N#Cc1cncc(Cl)c1 + hydrogen bromide (Br)	1.2
N#Cc1cncc(Br)c1 + methane (C) -> hydrogen cyanide (C#N) + Cc1cncc(Br)c1	5.7